**Bond lengths and angles of CSC(=N)CC=O, calculated (gas phase, atoms numbered as in the SMILES, hydrogens last)**

bond: length (Å)
- C1-S2: 1.795
- S2-C3: 1.750
- C3=N4: 1.273
- C3-C5: 1.513
- C5-C6: 1.512
- C6=O7: 1.205

angle: value (degrees)
- C1-S2-C3: 100.3
- S2-C3-N4: 121.3
- S2-C3-C5: 113.0
- N4-C3-C5: 125.6
- C3-C5-C6: 109.9
- C5-C6-O7: 123.4